# Electron affinities of radicals (calculated, isolated molecules, 298.15 K, ±0.03 eV)

{"radical": "CCOC1(C=N[O])CCC(CNc2ccnc(C(C)=O)n2)C1", "anion": "CCOC1(C=N[O-])CCC(CNc2ccnc(C(C)=O)n2)C1", "electron_affinity_ev": 2.046}
{"radical": "[CH2]C(=O)c1nccc(NCC2CCC(C=NO)(OCC)C2)n1", "anion": "[CH2-]C(=O)c1nccc(NCC2CCC(C=NO)(OCC)C2)n1", "electron_affinity_ev": 2.353}
{"radical": "CCOC1(C=NO)CCC(C[N]c2ccnc(C(C)=O)n2)C1", "anion": "CCOC1(C=NO)CCC(C[N-]c2ccnc(C(C)=O)n2)C1", "electron_affinity_ev": 2.955}